Calculated conformers (isolated molecules, atoms numbered as in the SMILES, hydrogens last, machine-learned potential, ±0.004 eV)

O=[N+]([O-])[C@@H]1CC[C@@H](Br)C[C@H]1Br:

conformer: shape | ΔE (eV)
1: O1-N2-C4-C5 72°; N2 on C4 equatorial; Br8 on C7 equatorial; Br11 on C10 equatorial | 0.000
2: O1-N2-C4-C5 118°; N2 on C4 axial; Br8 on C7 axial; Br11 on C10 axial | 0.138
3: O1-N2-C4-C5 78° | 0.241
4: O1-N2-C4-C5 -86° | 0.334

O=[N+]([O-])[C@@H]1CC[C@H](Br)C[C@@H]1Br:

1: O1-N2-C4-C5 74°; N2 on C4 axial; Br8 on C7 equatorial; Br11 on C10 equatorial | 0.000
2: O1-N2-C4-C5 4°; N2 on C4 equatorial; Br8 on C7 axial; Br11 on C10 axial | 0.086
3: O1-N2-C4-C5 -1° | 0.231

O=[N+]([O-])[C@@H]1CC[C@H](Br)C[C@H]1Br:

1: O1-N2-C4-C5 74°; N2 on C4 equatorial; Br8 on C7 axial; Br11 on C10 equatorial | 0.000
2: O1-N2-C4-C5 131°; N2 on C4 axial; Br8 on C7 equatorial; Br11 on C10 axial | 0.030
3: O1-N2-C4-C5 -85° | 0.258
4: O1-N2-C4-C5 82° | 0.286